Calculated vibrations (isolated molecules, harmonic)

CC(=O)C[C@H]1C=C1OC(F)(F)F, C7H7F3O2:

Harmonic vibrations (cm^-1): 21, 30, 46, 53, 100, 117, 152, 191, 323, 352, 392, 438, 456, 477, 518, 572, 614, 630, 688, 709, 762, 848, 856, 889, 944, 978, 997, 1070, 1083, 1106, 1190, 1230, 1238, 1243, 1296, 1339, 1351, 1398, 1431, 1452, 1475, 1487, 1776, 1847, 3024, 3045, 3065, 3102, 3115, 3164, 3318
Zero-point energy: 3.595 eV
Entropy at 298.15 K (vibrations below 60 cm^-1 counted as 60): 468.2 J/(mol K)
Rotational constants (GHz): 2.795, 0.352, 0.340

CC(=O)C[C@H]1C=C1c1ccc(Cl)cc1, C12H11ClO:

Harmonic vibrations (cm^-1): 28, 48, 62, 74, 105, 106, 139, 194, 254, 299, 330, 365, 389, 418, 451, 463, 504, 549, 556, 606, 640, 696, 742, 751, 835, 840, 852, 863, 897, 955, 972, 990, 1003, 1025, 1036, 1072, 1088, 1116, 1121, 1181, 1194, 1198, 1223, 1264, 1304, 1328, 1352, 1397, 1412, 1432, 1450, 1474, 1486, 1524, 1610, 1638, 1770, 1801, 3016, 3044, 3055, 3088, 3115, 3163, 3189, 3197, 3213, 3214, 3278
Zero-point energy: 5.272 eV
Entropy at 298.15 K (vibrations below 60 cm^-1 counted as 60): 493.6 J/(mol K)
Rotational constants (GHz): 1.234, 0.278, 0.236

CC(=O)C[C@H]1C=C1c1ccc([N+](=O)[O-])cc1, C12H11NO3:

Harmonic vibrations (cm^-1): 25, 36, 56, 60, 74, 100, 102, 134, 190, 236, 270, 318, 360, 382, 420, 441, 458, 491, 522, 545, 556, 607, 638, 689, 727, 733, 776, 837, 848, 855, 864, 891, 899, 954, 990, 991, 1016, 1026, 1034, 1074, 1088, 1119, 1131, 1182, 1195, 1198, 1225, 1267, 1322, 1343, 1353, 1384, 1398, 1414, 1438, 1450, 1474, 1486, 1527, 1581, 1643, 1647, 1770, 1798, 3018, 3044, 3057, 3092, 3114, 3163, 3196, 3202, 3235, 3236, 3278
Zero-point energy: 5.597 eV
Entropy at 298.15 K (vibrations below 60 cm^-1 counted as 60): 522.1 J/(mol K)
Rotational constants (GHz): 1.116, 0.245, 0.208

CC(=O)NC1=C[C@H]1B(O)O, C5H8BNO3:

Harmonic vibrations (cm^-1): 51, 53, 71, 133, 160, 173, 211, 323, 373, 394, 454, 518, 533, 553, 567, 613, 622, 632, 716, 770, 816, 842, 973, 1023, 1027, 1039, 1063, 1066, 1097, 1171, 1286, 1315, 1393, 1412, 1454, 1475, 1479, 1486, 1786, 1865, 3054, 3072, 3125, 3181, 3309, 3619, 3839, 3858
Zero-point energy: 3.722 eV
Entropy at 298.15 K (vibrations below 60 cm^-1 counted as 60): 431.0 J/(mol K)
Rotational constants (GHz): 3.113, 0.605, 0.578

CC(=O)NC1=C[C@H]1Br, C5H6BrNO:

Harmonic vibrations (cm^-1): 57, 78, 138, 174, 199, 305, 357, 451, 493, 560, 564, 595, 647, 700, 790, 884, 992, 1037, 1052, 1066, 1120, 1230, 1305, 1318, 1414, 1445, 1480, 1492, 1790, 1844, 3056, 3131, 3154, 3179, 3312, 3599
Zero-point energy: 2.790 eV
Entropy at 298.15 K (vibrations below 60 cm^-1 counted as 60): 394.0 J/(mol K)
Rotational constants (GHz): 2.670, 0.745, 0.631

CC(=O)NC1=C[C@H]1C(=O)O, C6H7NO3:

Harmonic vibrations (cm^-1): 41, 47, 73, 142, 172, 177, 258, 341, 397, 432, 496, 542, 553, 616, 628, 642, 669, 795, 823, 870, 907, 994, 1030, 1062, 1065, 1115, 1164, 1187, 1310, 1316, 1412, 1416, 1477, 1480, 1487, 1789, 1814, 1887, 3054, 3122, 3126, 3182, 3324, 3625, 3771
Zero-point energy: 3.461 eV
Entropy at 298.15 K (vibrations below 60 cm^-1 counted as 60): 420.7 J/(mol K)
Rotational constants (GHz): 3.286, 0.641, 0.610